Tautomers (calculated, isolated molecules, 298.15 K, ±0.5 to 0.9 kcal/mol)

tautomer A: tautomer B; ΔH (A to B) (kcal/mol); ΔG (A to B) (kcal/mol)
C=CSC(C=C)=C(O)OC: C=CSC(C=C)C(=O)OC; -15.3; -15.4
C=C(O)N(C)c1noc(N(C)C)n1: CC(=O)N(C)c1noc(N(C)C)n1; -19.4; -20.0
OC=COCc1cccs1: O=CCOCc1cccs1; -4.9; -4.8
O=C(N=c1nc(OCNO)[nH][nH]1)NC1CCC2CCCC2C1: O=C(Nc1nnc(OCNO)[nH]1)NC1CCC2CCCC2C1; -8.6; -9.2
ONCOc1n[nH]c(NC(O)=NC2CCC3CCCC3C2)n1: O=C(Nc1nnc(OCNO)[nH]1)NC1CCC2CCCC2C1; -15.1; -15.4
ONCOc1nc(NC(O)=NC2CCC3CCCC3C2)n[nH]1: O=C(Nc1nnc(OCNO)[nH]1)NC1CCC2CCCC2C1; -13.9; -13.7
O=C(Nc1nc(OCNO)n[nH]1)NC1CCC2CCCC2C1: O=C(Nc1nnc(OCNO)[nH]1)NC1CCC2CCCC2C1; 4.2; 4.0